Calculated positions (pm), relaxed molecules. Atoms in no particular order

atom x y z
H1 -201.0 114.5 180.8
H2 -53.0 195.1 130.3
C3 -112.0 104.0 118.8
H4 -56.6 77.3 -195.8
H5 223.6 6.2 -137.5
C6 -154.3 92.1 -26.0
C7 78.4 -119.3 -40.4
H8 -0.5 0.9 272.6
O9 -36.5 104.2 -105.7
H10 -92.4 -106.2 164.3
H11 -202.4 -4.5 -43.9
H12 -224.8 171.5 -51.1
H13 269.0 -164.9 -126.3
Br14 121.0 -126.1 -321.6
O15 202.9 4.3 118.7
C16 187.0 -95.6 -142.9
O17 -10.6 -199.8 -52.3
C18 93.4 -37.6 88.3
C19 -31.2 -16.3 169.7

Bonds of each atom but hydrogen, with their lengths:
C3: H1 109.0, H2 109.1, C6 151.3, C19 153.6
C6: C3 151.3, O9 142.7, H11 109.4, H12 109.1
C7: C16 151.2, O17 120.6, C18 153.2
O9: H4 96.2, C6 142.7
Br14: C16 192.9
O15: C18 121.1
C16: H5 108.3, C7 151.2, H13 108.6, Br14 192.9
O17: C7 120.6
C18: C7 153.2, O15 121.1, C19 150.3
C19: C3 153.6, H8 108.8, H10 108.9, C18 150.3

Double bonds: C7=O17, O15=C18

SMILES: O=C(CBr)C(=O)CCCO

Atoms in the order of the SMILES: O17, C7, C16, Br14, C18, O15, C19, C3, C6, O9

---

atom x y z
H1 -54.1 50.6 136.3
C2 231.5 -84.3 -135.9
H3 -261.4 287.8 -130.6
H4 251.1 -179.1 -86.6
H5 -41.1 -73.6 -141.3
C6 -246.1 191.7 -83.8
O7 -216.7 -44.2 53.0
H8 324.4 212.8 -9.6
O9 163.1 174.5 124.0
H10 -348.4 -273.9 243.7
C11 -128.5 160.9 -29.4
C12 286.5 -59.8 -254.7
H13 -429.4 -134.4 167.7
H14 -364.0 -262.6 66.9
H15 207.5 -31.5 143.3
C16 298.4 157.6 79.9
C17 -348.5 -206.5 158.9
H18 16.1 -148.3 8.1
C19 -216.7 -135.2 151.9
H20 -329.0 122.6 -81.6
H21 -47.1 232.3 -31.1
C22 3.3 -53.0 -43.8
H23 268.2 33.4 -306.6
O24 -122.6 -156.2 224.1
C25 141.3 10.9 -63.2
H26 132.1 102.5 -122.0
C27 202.8 48.1 69.5
H28 372.1 157.6 159.1
C29 -95.0 31.4 37.1
H30 350.4 -132.1 -303.3

Bonds of each atom but hydrogen, with their lengths:
C2: H4 108.6, C12 133.2, C25 149.9
C6: H3 108.0, C11 133.2, H20 107.9
O7: C19 134.4, C29 144.1
O9: C16 143.3, C27 143.3
C11: C6 133.2, H21 108.3, C29 149.4
C12: C2 133.2, H23 108.2, H30 108.0
C16: H8 108.3, O9 143.3, C27 145.7, H28 108.2
C17: H10 108.3, H13 108.7, H14 108.9, C19 150.0
C19: O7 134.4, C17 150.0, O24 120.5
C22: H5 109.1, H18 109.3, C25 153.3, C29 152.7
O24: C19 120.5
C25: C2 149.9, C22 153.3, H26 109.2, C27 150.9
C27: O9 143.3, H15 108.6, C16 145.7, C25 150.9
C29: H1 109.0, O7 144.1, C11 149.4, C22 152.7

Double bonds: C2=C12, C6=C11, C19=O24

SMILES: C=C[C@@H](C[C@@H](C=C)OC(C)=O)[C@H]1CO1

Atoms in the order of the SMILES: C12, C2, C25, C22, C29, C11, C6, O7, C19, C17, O24, C27, C16, O9

---

atom x y z
H1 341.7 -143.3 72.1
C2 252.0 -108.6 123.3
N3 -10.0 109.2 15.6
H4 126.9 -120.5 -51.5
H5 254.6 -146.3 225.6
C6 125.2 -156.0 52.1
C7 -58.2 8.7 98.6
H8 254.9 0.1 128.3
C9 -105.8 196.9 -48.1
H10 64.0 79.3 -46.0
H11 125.6 -265.0 46.1
C12 -183.3 138.3 -162.9
H13 -45.4 -174.7 194.4
C14 -0.5 -110.3 120.1
H15 -175.6 231.1 28.7
H16 -53.3 286.3 -82.6
H17 -107.7 -58.4 -157.4
H18 -251.6 206.5 -212.7
H19 -148.7 35.9 151.8
C20 -173.1 12.7 -205.8
H21 -231.8 -22.3 -289.5

Bonds of each atom but hydrogen, with their lengths:
C2: H1 109.0, H5 109.1, C6 153.0, H8 108.9
N3: C7 139.0, C9 144.7, H10 100.8
C6: C2 153.0, H4 109.5, H11 109.2, C14 150.0
C7: N3 139.0, C14 134.0, H19 108.4
C9: N3 144.7, C12 150.4, H15 109.3, H16 109.3
C12: C9 150.4, H18 108.6, C20 133.1
C14: C6 150.0, C7 134.0, H13 108.1
C20: C12 133.1, H17 108.1, H21 108.1

Double bonds: C7=C14, C12=C20

SMILES: C=CCN/C=C\CC

Atoms in the order of the SMILES: C20, C12, C9, N3, C7, C14, C6, C2

---

atom x y z
C1 -6.8 107.9 117.2
C2 27.8 344.1 86.5
N3 -48.7 589.0 124.0
H4 -21.3 -212.2 -242.8
O5 190.1 -64.3 -209.5
H6 -234.9 -429.2 67.6
C7 107.2 -109.1 -112.4
C8 -95.2 -234.1 -40.3
H9 -346.8 -431.8 -71.6
H10 155.8 -90.4 -295.5
C11 -48.0 238.7 137.9
C12 -14.6 479.6 107.4
H13 -339.9 -289.9 36.6
C14 -0.7 -184.3 -140.3
H15 -138.4 259.8 193.1
C16 -282.8 -369.9 -10.0
C17 185.4 186.9 -4.6
O18 -184.7 -315.7 -99.0
H19 111.2 -126.5 98.9
H20 275.8 166.5 -60.2
H21 203.2 400.2 -23.8
C22 144.8 318.1 15.2
H23 261.6 -68.9 23.6
O24 -97.8 -208.8 78.1
H25 -65.3 25.5 155.6
C26 152.8 -62.1 22.2
C27 110.1 80.9 46.1

Bonds of each atom but hydrogen, with their lengths:
C1: C11 138.7, H25 108.1, C27 139.5
C2: C11 139.6, C12 143.5, C22 139.5
N3: C12 115.8
O5: C7 135.3, H10 96.2
C7: O5 135.3, C14 134.4, C26 149.7
C8: C14 146.3, O18 134.6, O24 121.1
C11: C1 138.7, C2 139.6, H15 108.0
C12: C2 143.5, N3 115.8
C14: H4 108.2, C7 134.4, C8 146.3
C16: H6 108.8, H9 108.3, H13 108.8, O18 143.1
C17: H20 108.1, C22 138.8, C27 139.6
O18: C8 134.6, C16 143.1
C22: C2 139.5, C17 138.8, H21 108.0
O24: C8 121.1
C26: C7 149.7, H19 108.4, H23 109.0, C27 151.1
C27: C1 139.5, C17 139.6, C26 151.1

Double bonds: C7=C14, C8=O24
Triple bond: N3#C12
Aromatic bonds: C1:C11, C1:C27, C2:C11, C2:C22, C17:C22, C17:C27

SMILES: COC(=O)/C=C(/O)Cc1ccc(C#N)cc1

Atoms in the order of the SMILES: C16, O18, C8, O24, C14, C7, O5, C26, C27, C17, C22, C2, C12, N3, C11, C1